## Heats of reaction, computed (isolated molecules, 298.15 K, ±1.5 to 3 kJ/mol)

reaction	ΔH (kJ/mol)	Gibbs energy of reaction (kJ/mol)
C=CCOCC=O + NO = C=CCOCC=NO + O	-56.3	-47.1
C=CCOCC=O + O = CC(O)COCC=O	-61.0	-13.2
C=CCOCC=O + O = C=CCOCC(O)O	-40.0	12.6
C=CCOCC=O + CN = C=CCOCC=NC + O	-21.4	-14.5
C=CCOCC=O + Br = CC(Br)COCC=O	-82.9	-33.8
C=CCOCC=O + Cl = O=CCOCCCCl	-68.7	-20.4
C=CCOCC=O + [H][H] = C=CCOCCO	-85.8	-46.0
C=CCOCC=O + OO = C=CCOCC(=O)O + O	-368.1	-359.2
NC(=O)CN=CCS + ClCl = NC(=O)C(Cl)N=CCS + Cl	-111.5	-108.8
NC(=O)CN=CCS + ClCl = NC(=O)CN=CC(S)Cl + Cl	-109.0	-106.1
NC(=O)CN=CCS + [H][H] = NC(=O)CNCCS	-82.5	-45.1
NC(=O)CN=CCS + C = CC(N)=O + CN=CCS	20.6	6.7
NC(=O)CN=CCS + C = CCN=CCS + NC=O	38.1	28.4
NC(=O)CN=CCS + O = N + O=C(O)CN=CCS	16.2	18.1
FCC=CCl + C=CC=C = FCC1CC=CCC1Cl	-184.6	-121.6
FCC=CCl + Cl = FCCC(Cl)Cl	-62.0	-17.0
FCC=CCl + C = C=CCl + CCF	9.0	1.7
FCC=CCl + [H][H] = FCCCCl	-134.3	-97.7
FCC=CCl + BrBr = FCC(Br)C(Cl)Br	-102.6	-54.1
FCC=CCl + Br = FCCC(Cl)Br	-68.0	-22.9
FCC=CCl + C = CC=CCl + CF	12.3	6.3
FCC=CCl + Br = FCC(Br)CCl	-75.3	-29.9
c1cc2cnncc2s1 + O[N+](=O)[O-] = O=[N+]([O-])c1nncc2sccc12 + O	-106.0	-100.5
c1cc2cnncc2s1 + ClCl = Clc1csc2cnncc12 + Cl	-112.0	-110.3
c1cc2cnncc2s1 + ClCl = Clc1nncc2ccsc12 + Cl	-125.1	-123.0
c1cc2cnncc2s1 + O[N+](=O)[O-] = O=[N+]([O-])c1nncc2ccsc12 + O	-111.6	-105.4
OCCCOC=CCl + [H][H] = OCCCOCCCl	-120.2	-82.6
OCCCOC=CCl + Cl = OCCCOC(Cl)CCl	-68.8	-25.3
OCCCOC=CCl = C=CCOC=CCl + O	45.3	-0.7
OCCCOC=CCl + O = OCCCOC(O)CCl	-76.7	-26.7
OCCCOC=CCl + C=CC=C = OCCCOC1CC=CCC1Cl	-178.2	-113.3
OCCCOC=CCl + Br = OCCCOC(Br)CCl	-82.3	-37.3
OCCCOC=CCl + C = CCCO + COC=CCl	28.9	20.0
OCCCOC=CCl + Br = OCCCOCC(Cl)Br	-53.5	-6.6
CCN + ClCl = CC(N)Cl + Cl	-153.5	-150.9
CCN + ClCl = NCCCl + Cl	-123.0	-120.8
CCN + C = CC + CN	18.8	15.7
COC(=O)C=C(C)S + Br = COC(=O)C(Br)C(C)S	-31.4	12.7
COC(=O)C=C(C)S + [H][H] = COC(=O)CC(C)S	-97.0	-61.3
COC(=O)C=C(C)S + Br = COC(=O)CC(C)(S)Br	-36.6	9.9
COC(=O)C=C(C)S + C=CC=C = COC(=O)C1CC=CCC1(C)S	-139.6	-75.2
COC(=O)C=C(C)S + C = C=C(C)S + COC(C)=O	34.1	20.7
COC(=O)C=C(C)S + ClCl = CC(S)=CC(=O)OCCl + Cl	-111.4	-109.4
COC(=O)C=C(C)S + O = CC(S)=CC(=O)O + CO	20.6	15.7
COC(=O)C=C(C)S + Cl = COC(=O)C(Cl)C(C)S	-23.2	21.3
CSC1(NN)CCCC1 + OO = CS(=O)C1(NN)CCCC1 + O	-215.0	-207.0
CSC1(NN)CCCC1 + ClCl = NNC1(SCCl)CCCC1 + Cl	-114.8	-110.4
CSC1(NN)CCCC1 + ClCl = CSC1(NN)CCCC1Cl + Cl	-125.1	-121.7